**Computed tautomeric equilibria (gas phase, 298.15 K, ±1 to 2 kJ/mol)**

tautomer A	tautomer B	ΔH (A to B) (kJ/mol)	ΔG (A to B) (kJ/mol)	B at equilibrium (%)
ON=Cc1cnncn1	O=NC=C1C=NNC=N1	65.3	65.9	<1
ON=Cc1cnncn1	O=NCc1cnncn1	78.0	75.4	<1
ON=Cc1cnncn1	ON=C=C1C=NNC=N1	114.9	111.3	<1
Oc1cccnn1	O=c1cccn[nH]1	-25.0	-25.5	>99
Oc1cccnn1	O=C1CC=CN=N1	122.8	119.8	<1
CC(=O)Nc1ccnc(C2CC2)c1	C=C(O)NC1=CC(=C2CC2)NC=C1	243.5	240.3	<1
CC(=O)Nc1ccnc(C2CC2)c1	C=C(O)Nc1ccnc(C2CC2)c1	108.3	111.0	<1
CC(=O)Nc1ccnc(C2CC2)c1	CC(=O)NC1=CC(=C2CC2)NC=C1	144.4	138.9	<1
CC(=O)Nc1ccnc(C2CC2)c1	C=C(O)N=c1cc[nH]c(C2CC2)c1	150.9	153.4	<1
N#CCOC(=O)CF	N#CCOC(O)=CF	104.9	105.7	<1
O=C(O)C1CO1	OC(O)=C1CO1	163.8	158.6	<1
C#CC(C)=N	C#CC(=C)N	15.0	16.0	<1